Enthalpies of isomers, computed (gas phase, 298.15 K):

C9H11NO (±0.9 kJ/mol):

isomer,ΔH relative to the lowest isomer listed (kJ/mol)
C=CO[C@H](C#N)/C=C/C1CC1,0
C=CO[C@H](C#N)/C=C\C1CC1,3

C10H10N6O (±1.1 kJ/mol):

isomer,ΔH relative to the lowest isomer listed (kJ/mol)
O/N=C/c1cncnc1NCc1ccnnc1,0
O/N=C\c1cncnc1NCc1ccnnc1,24

C14H18O2 (±1.1 kJ/mol):

isomer,ΔH relative to the lowest isomer listed (kJ/mol)
C=C[C@H](OC/C=C/OC)c1ccc(C)cc1,0
C=C[C@H](OC/C=C\OC)c1ccc(C)cc1,10

C9H8N2O4 (±1 kJ/mol):

isomer,ΔH relative to the lowest isomer listed (kJ/mol)
C#C[C@H]1OC[C@H](C(=O)OC)c2nonc21,0
C#C[C@H]1OC[C@@H](C(=O)OC)c2nonc21,2

C10H9N3O2 (±1 kJ/mol):

isomer,ΔH relative to the lowest isomer listed (kJ/mol)
N#Cc1ccc(C/C(=N\O)C(N)=O)cc1,0
N#Cc1ccc(C/C(=N/O)C(N)=O)cc1,15

C7H11FSi (±0.8 kJ/mol):

isomer,ΔH relative to the lowest isomer listed (kJ/mol)
FC[C@@H]1C=C[C@H]([SiH3])C=C1,0
FC[C@@H]1C=C[C@@H]([SiH3])C=C1,2

C14H16ClN (±3 kJ/mol):

isomer,ΔH relative to the lowest isomer listed (kJ/mol)
CC(C)(C)c1ccc(-c2ccc(Cl)cc2)[nH]1,0
CCc1ccn(CCc2cccc(Cl)c2)c1,45

C14H24FNO2S (±1.2 kJ/mol):

isomer,ΔH relative to the lowest isomer listed (kJ/mol)
CCO[C@H]1[C@@H](F)CCC[C@H]1C(=O)N[C@H]1CCCCS1,0
CCO[C@H]1[C@H](C(=O)N[C@@H]2CCCCS2)CCC[C@H]1F,2
CCO[C@H]1[C@H](C(=O)N[C@H]2CCCCS2)CCC[C@H]1F,22